# Computed enthalpies of isomers of C6H11NO3Si (gas phase, 298.15 K, ±0.009 eV)

| isomer | enthalpy above the lowest of these (eV) |
| --- | --- |
| CC(=O)N/C=C\C(=O)OC[SiH3] | 0.000 |
| CC(=O)N/C=C/C(=O)OC[SiH3] | 0.233 |